# Calculated reaction energies (isolated molecules, 298.15 K, ±0.02 eV)

reaction	ΔH (eV)	ΔG (eV)
O=CCC=CCO + hydrogen chloride, Cl = O=CCC=CCCl + water, O	-0.251	-0.276
CN=CCC=CCCl + water, O = O=CCC=CCCl + methylamine, CN	0.223	0.166
O=CCCC(Cl)CCl = O=CCC=CCCl + hydrogen chloride, Cl	0.708	0.226
ON=CCC=CCCl + water, O = O=CCC=CCCl + hydroxylamine, NO	0.564	0.499
OC(O)CC=CCl = O=CCC=CCl + water, O	0.351	-0.159
O=CC(Cl)C=CCl + hydrogen chloride, Cl = O=CCC=CCl + chlorine, ClCl	1.125	1.100
N#CC(O)CC=CCl = O=CCC=CCl + hydrogen cyanide, C#N	0.588	0.095
O=CCC(Br)C(Cl)Br = O=CCC=CCl + bromine, BrBr	1.036	0.529